Conformers (computed, isolated molecules, atoms numbered as in the SMILES, hydrogens last, ±0.004 eV)

O=C(O)C[C@@H]1CCCO1:

conformer: shape, ΔE (eV)
1: O1-C2-O3-H10 175°; O1-C2-C4-C5 -132°; C2-C4-C5-C6 56°; hydrogen bond O3-H···O9 1.80 Å, 0.000
2: O1-C2-O3-H10 0°; O1-C2-C4-C5 -4°; C2-C4-C5-C6 -66°, 0.002
3: O1-C2-O3-H10 176°; O1-C2-C4-C5 -134°; C2-C4-C5-C6 53°; hydrogen bond O3-H···O9 1.81 Å, 0.004
4: O1-C2-O3-H10 0°; O1-C2-C4-C5 -5°; C2-C4-C5-C6 -69°, 0.008
5: O1-C2-O3-H10 -177°; O1-C2-C4-C5 137°; C2-C4-C5-C6 179°; hydrogen bond O3-H···O9 1.80 Å, 0.027

O=C[C@@H]1CCCO1:

1: O1-C2-C3-C4 -36°, 0.000
2: O1-C2-C3-C4 -92°, 0.007
3: O1-C2-C3-C4 -30°, 0.017
4: O1-C2-C3-C4 100°, 0.057

O=[N+]([O-])c1ccc([C@@H]2CCCO2)cc1:

1: O1-N2-C4-C5 1°; C6-C7-C8-C9 109°, 0.000
2: O1-N2-C4-C5 180°; C6-C7-C8-C9 107°, 0.001
3: O1-N2-C4-C5 -1°; C6-C7-C8-C9 106°, 0.004

O[C@@H]1CCCO1:

1: H7-O1-C2-C3 169°, 0.000
2: H7-O1-C2-C3 174°, 0.012
3: H7-O1-C2-C3 59°, 0.125

[SiH3][C@@H]1CCCO1:

1: differs in other angles, 0.000
2: differs in other angles, 0.006

c1ccc([C@@H]2CCCO2)cc1:

1: C3-C4-C5-C6 106°, 0.000
2: C3-C4-C5-C6 90°, 0.006